Bonds broken and formed, computed (isolated molecules, 298.15 K, bond dissociation enthalpies in kJ/mol, ±2 kJ/mol)

C=C(C)CC#CBr + O → C=C(C)O + CC#CBr: ΔH 21 kJ/mol
  broken: C-C in C=C(C)CC#CBr 365, O-H in O 496
  formed: C-O in C=C(C)O 459, C-H in CC#CBr 381

C=CCC#CCC#N + O → N#CCC#CCO + C=C: ΔH 71 kJ/mol
  broken: C-C in C=CCC#CCC#N 376, O-H in O 496
  formed: C-O in N#CCC#CCO 339, C-H in C=C 462

C=CCC#CCC(F)(F)F + C → CCC(F)(F)F + C#CCC=C: ΔH 14 kJ/mol
  broken: C-C in C=CCC#CCC(F)(F)F 527, C-H in C 438
  formed: C-C in CCC(F)(F)F 393, C-H in C#CCC=C 558

C=CCC#CCCN + F → C=CCF + C#CCCN: ΔH 65 kJ/mol
  broken: C-C in C=CCC#CCCN 458, F-H in F 570
  formed: C-F in C=CCF 407, C-H in C#CCCN 556